# Conformers (computed, isolated molecules, atoms numbered as in the SMILES, hydrogens last, ±0.004 eV)

## CC(=O)N[C@H]1CO[C@@H](Br)C1

conformer: shape, ΔE (eV)
- 1: C1-C2-N4-C5 -175°; C2-N4-C5-C6 76°, 0.000
- 2: C1-C2-N4-C5 -173°; C2-N4-C5-C6 73°, 0.001
- 3: C1-C2-N4-C5 174°; C2-N4-C5-C6 136°, 0.007
- 4: C1-C2-N4-C5 171°; C2-N4-C5-C6 157°, 0.012
- 5: C1-C2-N4-C5 12°; C2-N4-C5-C6 87°, 0.189

## CC(=O)N[C@H]1CO[C@@H](C)C1

- 1: C1-C2-N4-C5 173°; C2-N4-C5-C6 171°, 0.000
- 2: C1-C2-N4-C5 -177°; C2-N4-C5-C6 78°, 0.012
- 3: C1-C2-N4-C5 -175°; C2-N4-C5-C6 79°, 0.012
- 4: C1-C2-N4-C5 175°; C2-N4-C5-C6 160°, 0.062
- 5: C1-C2-N4-C5 -177°; C2-N4-C5-C6 -63°, 0.128

## CC(=O)N[C@H]1CO[C@@H](CO)C1

- 1: C1-C2-N4-C5 -179°; C2-N4-C5-C6 79°; O7-C8-C9-O10 56°; C8-C9-O10-H22 -60°; hydrogen bond N4-H···O10 2.21 Å, 0.000
- 2: C1-C2-N4-C5 174°; C2-N4-C5-C6 173°; O7-C8-C9-O10 -58°; C8-C9-O10-H22 50°, 0.118
- 3: C1-C2-N4-C5 178°; C2-N4-C5-C6 68°; O7-C8-C9-O10 57°; C8-C9-O10-H22 -53°, 0.149
- 4: C1-C2-N4-C5 177°; C2-N4-C5-C6 -67°; O7-C8-C9-O10 57°; C8-C9-O10-H22 55°; hydrogen bond O10-H···O3 1.88 Å, 0.155
- 5: C1-C2-N4-C5 173°; C2-N4-C5-C6 156°; O7-C8-C9-O10 57°; C8-C9-O10-H22 -56°, 0.157

## CC(=O)N[C@H]1CO[C@@H](Cc2ccccc2)C1

- 1: C1-C2-N4-C5 173°; C2-N4-C5-C6 159°; O7-C8-C9-C10 63°; C8-C9-C10-C11 -79°, 0.000
- 2: C1-C2-N4-C5 177°; C2-N4-C5-C6 170°; O7-C8-C9-C10 -172°; C8-C9-C10-C11 -101°, 0.128
- 3: C1-C2-N4-C5 -177°; C2-N4-C5-C6 75°; O7-C8-C9-C10 -178°; C8-C9-C10-C11 -102°, 0.147
- 4: C1-C2-N4-C5 -178°; C2-N4-C5-C6 90°; O7-C8-C9-C10 64°; C8-C9-C10-C11 103°, 0.156
- 5: C1-C2-N4-C5 175°; C2-N4-C5-C6 160°; O7-C8-C9-C10 64°; C8-C9-C10-C11 -77°, 0.157

## CC(=O)N[C@H]1CO[C@H](Cl)C1

- 1: C1-C2-N4-C5 176°; C2-N4-C5-C6 66°, 0.000
- 2: C1-C2-N4-C5 174°; C2-N4-C5-C6 172°, 0.000
- 3: C1-C2-N4-C5 178°; C2-N4-C5-C6 169°, 0.001
- 4: C1-C2-N4-C5 -177°; C2-N4-C5-C6 76°, 0.005
- 5: C1-C2-N4-C5 -11°; C2-N4-C5-C6 150°, 0.123

## CC(=O)N[C@H]1CO[C@@H](Cl)C1

- 1: C1-C2-N4-C5 -176°; C2-N4-C5-C6 78°, 0.000
- 2: C1-C2-N4-C5 -173°; C2-N4-C5-C6 74°, 0.001
- 3: C1-C2-N4-C5 177°; C2-N4-C5-C6 122°, 0.004
- 4: C1-C2-N4-C5 171°; C2-N4-C5-C6 155°, 0.013